Computed isomers (isolated molecules, 298.15 K)

**C15H17N7O2 (±4 kJ/mol)**

isomer: relative enthalpy (kJ/mol)
CC(=O)NCCOc1nnnc2nc(N(C)c3ccccc3)[nH]c12: 0
CCOc1cccc(NC#N)c1NC(=O)Nc1cnnc(CN)c1: 6

**C9H13BrN2O2S (±3 kJ/mol)**

CN(C)c1cccc(S(=O)(=O)NCBr)c1: 0
CN(C)CNS(=O)(=O)c1cccc(Br)c1: 14

**C11H14N2O3 (±3 kJ/mol)**

COC(=O)CN(C)C(=O)Cc1ccncc1: 0
CN(C)CC(=O)Cc1ccc([N+](=O)[O-])cc1: 322
CN(/C=C/CO)Cc1ccc([N+](=O)[O-])cc1: 373
COc1ccc(CN(C)/C=C/[N+](=O)[O-])cc1: 381
CN(C)CO/C=C\c1ccc([N+](=O)[O-])cc1: 383

**C3H7NO2S (±0.7 kJ/mol)**

CS/C(CO)=N/O: 0
CS/C(CO)=N\O: 8

**C19H15BrFNS (±1.4 kJ/mol)**

Cc1ccc(Cc2ccc3c(c2)[C@@H]2[C@H](Br)C[C@@H]2S3)c(C#N)c1F: 0
Cc1ccc(Cc2ccc3c(c2)[C@H]2[C@H](Br)C[C@H]2S3)c(C#N)c1F: 4
Cc1ccc(Cc2ccc3c(c2)[C@@H]2[C@@H](Br)C[C@H]2S3)c(C#N)c1F: 93
Cc1ccc(Cc2ccc3c(c2)[C@@H]2[C@H](Br)C[C@H]2S3)c(C#N)c1F: 100

**C13H17N3O3S (±1.3 kJ/mol)**

CS[C@@H](C(=O)NC(C)=O)[C@@H](C)c1ccc(C(C)=O)nn1: 0
CS[C@@H](C(=O)NC(C)=O)[C@H](C)c1ccc(C(C)=O)nn1: 3